Interaction energies, computed (gas phase, molecules kept rigid in the shapes that they have in contact, zero with the same shapes far apart, machine-learned potential, ±0.1 kcal/mol):

OCCP and N#Cc1ccccc1, C···N

| distance (Å) | interaction energy (kcal/mol) |
| --- | --- |
| 3.01 | -2.8 |
| 3.21 | -5.0 |
| 3.41 | -5.5 |
| 3.61 | -5.2 |
| 3.81 | -4.6 |
| 4.11 | -3.6 |
| 4.41 | -2.8 |
| 4.91 | -1.8 |
| 5.41 | -1.2 |
| 6.41 | -0.6 |
| 7.41 | -0.3 |
| 9.41 | -0.1 |

CCCC(=O)F and ClC(Cl)Cl, C···Cl

| distance (Å) | interaction energy (kcal/mol) |
| --- | --- |
| 3.44 | -2.5 |
| 3.64 | -4.2 |
| 3.84 | -4.6 |
| 4.04 | -4.4 |
| 4.24 | -3.9 |
| 4.54 | -3.1 |
| 4.84 | -2.4 |
| 5.34 | -1.5 |
| 5.84 | -1.0 |
| 6.84 | -0.5 |
| 7.84 | -0.3 |
| 9.84 | -0.1 |

O=C=O and CP, C···P

| distance (Å) | interaction energy (kcal/mol) |
| --- | --- |
| 3.05 | -0.9 |
| 3.25 | -1.9 |
| 3.45 | -2.1 |
| 3.65 | -2.0 |
| 3.85 | -1.7 |
| 4.15 | -1.3 |
| 4.45 | -1.0 |
| 4.95 | -0.6 |
| 5.45 | -0.3 |
| 6.45 | -0.1 |
| 7.45 | -0.1 |
| 9.45 | 0.0 |

C and OC=O, C···H

| distance (Å) | interaction energy (kcal/mol) |
| --- | --- |
| 1.99 | -0.3 |
| 2.19 | -1.5 |
| 2.39 | -1.8 |
| 2.59 | -1.6 |
| 2.79 | -1.4 |
| 3.09 | -1.0 |
| 3.39 | -0.7 |
| 3.89 | -0.4 |
| 4.39 | -0.2 |
| 5.39 | -0.1 |
| 6.39 | 0.0 |
| 8.39 | 0.0 |

O and NC=O, H···O

| distance (Å) | interaction energy (kcal/mol) |
| --- | --- |
| 1.49 | -3.9 |
| 1.69 | -9.1 |
| 1.89 | -10.2 |
| 2.09 | -9.6 |
| 2.29 | -8.3 |
| 2.59 | -6.3 |
| 2.89 | -4.6 |
| 3.39 | -2.7 |
| 3.89 | -1.7 |
| 4.89 | -0.7 |
| 5.89 | -0.4 |
| 7.89 | -0.2 |

Cl and O=CC=O, Cl···O

| distance (Å) | interaction energy (kcal/mol) |
| --- | --- |
| 2.80 | -1.0 |
| 3.00 | -3.9 |
| 3.20 | -4.5 |
| 3.40 | -4.1 |
| 3.60 | -3.5 |
| 3.90 | -2.5 |
| 4.20 | -1.7 |
| 4.70 | -0.9 |
| 5.20 | -0.5 |
| 6.20 | -0.2 |
| 7.20 | -0.1 |
| 9.20 | 0.0 |